Binding of pairs of molecules (calculated, gas phase, best geometry found, against the relaxed molecules far apart, ±0.1 kcal/mol):

pair: binding energy (kcal/mol) | closest contact
CO/C=C/CBr with ClC(Cl)Cl (chloroform): 5.0 | Br···H 2.72 Å
C=COCC=O with C#N (hydrogen cyanide): 5.4 | O···H 2.14 Å
N#CC=O with CNC(C)=O (N-methylacetamide): 8.5 | H···O 2.23 Å
COC (dimethyl ether) with CF (fluoromethane): 3.0 | O···H 2.43 Å
C=C/C=C/C=C with O=c1cccc[nH]1 (2-pyridone): 6.2 | H···H 2.46 Å
FCOCS with Oc1ccccc1 (phenol): 7.5 | F···H 2.02 Å
O=c1cccc[nH]1 (2-pyridone) with Oc1ccccn1 (2-hydroxypyridine): 17.2 | O···H 1.66 Å
N=C(N)CCCl with C1CO1 (ethylene oxide): 6.7 | H···O 2.05 Å